Isomers (calculated, gas phase, 298.15 K):

C14H20N2O5S (±0.014 eV)

isomer	ΔH relative to the lowest isomer listed (eV)
CO[C@H](OC(=O)[C@]12CSC[C@H]1CC[C@@H]2NO)Oc1cc[nH]c1	0.000
CO[C@H](OC(=O)[C@@]12CSC[C@H]1CC[C@H]2NO)Oc1cc[nH]c1	0.151
CO[C@H](OC(=O)[C@]12CSC[C@@H]1CC[C@@H]2NO)Oc1cc[nH]c1	0.228
CO[C@H](OC(=O)[C@]12CSC[C@@H]1CC[C@H]2NO)Oc1cc[nH]c1	0.351

C11H12FNO2 (±0.011 eV)

isomer	ΔH relative to the lowest isomer listed (eV)
C/N=C(/COC(C)=O)c1ccc(F)cc1	0.000
C/N=C(\COC(C)=O)c1ccc(F)cc1	0.011

C6H9NO2S (±0.009 eV)

isomer	ΔH relative to the lowest isomer listed (eV)
CS(=O)(=O)C/C=C/CC#N	0.000
CS(=O)(=O)C/C=C\CC#N	0.032

C5H9NOSi (±0.016 eV)

isomer	ΔH relative to the lowest isomer listed (eV)
C#CC[SiH2]NC(C)=O	0.000
CC#C[SiH2]CC(N)=O	0.204
N#CCC[C@H]([SiH3])C=O	0.428

C16H19ClF3N (±0.013 eV)

isomer	ΔH relative to the lowest isomer listed (eV)
FC(F)(F)[C@H]1CCC[C@H](C[C@@H]2Nc3ccccc32)C[C@H]1Cl	0.000
FC(F)(F)[C@H]1CCC[C@@H](C[C@H]2Nc3ccccc32)C[C@H]1Cl	0.028
FC(F)(F)[C@H]1CCC[C@H](C[C@H]2Nc3ccccc32)C[C@@H]1Cl	0.052
FC(F)(F)[C@H]1CCC[C@H](C[C@@H]2Nc3ccccc32)C[C@@H]1Cl	0.122

C19H25N2O2P (±0.015 eV)

isomer	ΔH relative to the lowest isomer listed (eV)
CN(C)[C@H]1[C@H](OC(=O)c2ccnc3ccccc23)CC[C@@H]1P(C)C	0.000
CN(C)[C@H]1[C@H](OC(=O)c2ccnc3ccccc23)CC[C@H]1P(C)C	0.053
CN(C)[C@@H]1[C@H](OC(=O)c2ccnc3ccccc23)CC[C@H]1P(C)C	0.053
CN(C)[C@H]1[C@@H](OC(=O)c2ccnc3ccccc23)CC[C@H]1P(C)C	0.111

C6H8BN3O3 (±0.02 eV)

isomer	ΔH relative to the lowest isomer listed (eV)
O=C(NB(O)O)Nc1ccncc1	0.000
CC(=O)c1cnc(N)c(B(O)O)n1	1.304

C8H15NO2 (±0.02 eV)

isomer	ΔH relative to the lowest isomer listed (eV)
CC[C@H]1CCC[C@@H](C(N)=O)O1	0.000
CC[C@H]1CCN(CO)C(=O)C1	0.157
CC(=O)N[C@H]1CC[C@@H](CO)C1	0.175
CC(C)[C@H]1COC(=O)[C@@H]1CN	0.303
CC(C)/C(O)=C/C(=O)CCN	0.601
CC(C)(C)/C=C/C(=O)OCN	0.651
CC(=O)OC/N=C/CC(C)C	0.765
CC(=O)OC/C=N/CC(C)C	0.889
CC(=O)OC[C@H](N)CC1CC1	1.248
COCCC(=O)/N=C/C(C)C	1.487
C=C(C)CN(C=O)CCOC	1.656
C#CC(CN(C)C)(OC)OC	4.012